**Dissociation curves of O=[N+]([O-])/C=C/O and Oc1ccccc1, C···C (calculated, gas phase, molecules kept rigid in the shapes that they have in contact, zero with the same shapes far apart, machine-learned potential, ±0.4 kJ/mol)**

distance (Å)	energy (kJ/mol)
2.71	-20.4
2.91	-36.6
3.11	-40.4
3.31	-38.3
3.51	-33.9
3.81	-26.6
4.11	-20.4
4.61	-13.1
5.11	-8.7
6.11	-4.3
7.11	-2.4
9.11	-0.9